**Torsional profiles of CC(=C=O)C=O (calculated, gas phase, the rest relaxed at each angle, atoms numbered as in the SMILES, hydrogens last, machine-learned potential, ±0.4 kJ/mol)**

| C1-C2-C5-O6 angle (degrees) | relative energy (kJ/mol) |
| --- | --- |
| 0 | 0.0 |
| 15 | 3.1 |
| 30 | 11.8 |
| 45 | 24.8 |
| 60 | 39.5 |
| 75 | 52.2 |
| 90 | 55.3 |
| 105 | 47.9 |
| 120 | 37.0 |
| 135 | 26.2 |
| 150 | 17.6 |
| 165 | 12.1 |
| 180 | 10.3 |
| 195 | 12.1 |
| 210 | 17.6 |
| 225 | 26.2 |
| 240 | 37.0 |
| 255 | 47.9 |
| 270 | 55.3 |
| 285 | 52.2 |
| 300 | 39.5 |
| 315 | 24.8 |
| 330 | 11.8 |
| 345 | 3.1 |